Bond dissociation enthalpy by substituent, calculated (isolated molecules, 298.15 K, ±0.019 eV)

substituent: molecule; product; bond dissociation enthalpy (eV)
tert-butyl: CC(C)(C)CCCCO; [CH2]CC(C)(C)C + [CH2]CO; 3.837
methyl: CCCCCO; [CH2]CC + [CH2]CO; 3.855
ethyl: CCCCCCO; [CH2]CCC + [CH2]CO; 3.858
benzyl: OCCCCCc1ccccc1; [CH2]CO + [CH2]CCc1ccccc1; 3.862
vinyl: C=CCCCCO; [CH2]CC=C + [CH2]CO; 3.878
carboxy: O=C(O)CCCCO; [CH2]CC(=O)O + [CH2]CO; 3.967
acetyl: CC(=O)CCCCO; [CH2]CC(C)=O + [CH2]CO; 3.971
nitro: O=[N+]([O-])CCCCO; [CH2]C[N+](=O)[O-] + [CH2]CO; 3.990
methoxy: COCCCCO; [CH2]COC + [CH2]CO; 3.993
dimethylamino: CN(C)CCCCO; [CH2]CN(C)C + [CH2]CO; 4.015
carbamoyl: NC(=O)CCCCO; [CH2]CC(N)=O + [CH2]CO; 4.018
acetamido: CC(=O)NCCCCO; [CH2]CNC(C)=O + [CH2]CO; 4.053

phenyl: CC(CC=O)c1ccccc1; C[C](CC=O)c1ccccc1 + [H]; 3.777
formyl: CC(C=O)CC=O; C[C](C=O)CC=O + [H]; 3.789
amino: CC(N)CC=O; C[C](N)CC=O + [H]; 3.955
methylthio: CSC(C)CC=O; CS[C](C)CC=O + [H]; 3.970
carboxy: CC(CC=O)C(=O)O; C[C](CC=O)C(=O)O + [H]; 3.985
hydroxy: CC(O)CC=O; C[C](O)CC=O + [H]; 4.069
isopropyl: CC(C)C(C)CC=O; C[C](CC=O)C(C)C + [H]; 4.184
methylsulfonyl: CC(CC=O)S(C)(=O)=O; C[C](CC=O)S(C)(=O)=O + [H]; 4.185
chloro: CC(Cl)CC=O; C[C](Cl)CC=O + [H]; 4.187
methyl: CC(C)CC=O; C[C](C)CC=O + [H]; 4.190
nitroamino: CC(CC=O)N[N+](=O)[O-]; C[C](CC=O)N[N+](=O)[O-] + [H]; 4.197
ethyl: CCC(C)CC=O; CC[C](C)CC=O + [H]; 4.197

ethynyl: C#CCNC(=O)NCC(N)=O; C#C[CH2] + [NH]C(=O)NCC(N)=O; 3.368
cyano: N#CCNC(=O)NCC(N)=O; [CH2]C#N + [NH]C(=O)NCC(N)=O; 3.487
formyl: NC(=O)CNC(=O)NCC=O; [NH]C(=O)NCC(N)=O + [CH2]C=O; 3.688
acetyl: CC(=O)CNC(=O)NCC(N)=O; [CH2]C(C)=O + [NH]C(=O)NCC(N)=O; 3.781
carboxy: NC(=O)CNC(=O)NCC(=O)O; [NH]C(=O)NCC(N)=O + [CH2]C(=O)O; 3.792
methoxycarbonyl: COC(=O)CNC(=O)NCC(N)=O; [CH2]C(=O)OC + [NH]C(=O)NCC(N)=O; 3.810
cyclopropyl: NC(=O)CNC(=O)NCC1CC1; [NH]C(=O)NCC(N)=O + [CH2]C1CC1; 3.868
acetamido: CC(=O)NCNC(=O)NCC(N)=O; [CH2]NC(C)=O + [NH]C(=O)NCC(N)=O; 3.914
chloro: NC(=O)CNC(=O)NCCl; [NH]C(=O)NCC(N)=O + [CH2]Cl; 3.931
methoxy: COCNC(=O)NCC(N)=O; [CH2]OC + [NH]C(=O)NCC(N)=O; 3.990
hydroxymethyl: NC(=O)CNC(=O)NCCO; [NH]C(=O)NCC(N)=O + [CH2]CO; 4.031
fluoro: NC(=O)CNC(=O)NCF; [NH]C(=O)NCC(N)=O + [CH2]F; 4.210